One bond to hydrogen stretched or pressed: calculated positions (pm) and forces (nN, ±0.014); atoms in the order of the SMILES, hydrogens last

molecule,bond,relaxed length (pm),length (pm),"force on H, away from its neighbour (nN)",energy above the relaxed shape (zJ)
CC(C)CO/C=C/[SiH3],C1–H10,109.0,130.8,-6.294,84
CN(CN)C(=O)Cc1ccco1,C3–H16,108.9,141.5,-7.036,156
C=C[C@@H](CN)N/C=C/P(C)C,N6–H20,100.6,88.6,13.004,69

## CC(C)CO/C=C/[SiH3]

atom,x (pm),y (pm),z (pm),Fx (nN),Fy (nN),Fz (nN)
C1,-72.5,-39.3,-289.1,3.374,3.685,-1.662
C2,-18.4,-108.1,-164.3,0.327,0.286,-0.121
C3,-111.8,-218.8,-117.7,-0.133,0.019,-0.072
C4,2.3,-4.4,-55.9,0.081,0.008,0.001
O5,62.9,-67.3,56.3,-0.014,0.003,0.004
C6,87.4,11.1,163.2,0.015,-0.056,0.016
C7,61.2,141.8,178.2,-0.008,0.015,-0.002
Si8,104.5,227.0,335.6,0.022,0.000,-0.006
H9,-169.2,7.0,-268.5,0.180,0.253,-0.094
H10,8.8,53.8,-331.9,-3.953,-4.456,2.033
H11,-86.8,-111.3,-369.5,0.219,0.225,-0.112
H12,79.3,-151.5,-187.3,-0.044,0.016,0.015
H13,-210.2,-177.9,-93.7,0.019,-0.011,0.000
H14,-73.0,-268.3,-28.9,0.018,0.032,-0.017
H15,-124.9,-293.5,-195.9,0.001,-0.014,0.011
H16,67.1,76.5,-91.2,-0.038,-0.044,-0.005
H17,-93.6,39.0,-25.8,-0.041,0.017,0.010
H18,133.9,-47.3,241.6,-0.005,0.002,-0.005
H19,14.7,196.4,97.1,-0.003,0.011,0.000
H20,166.5,128.4,426.5,-0.009,0.003,-0.005
H21,199.7,337.7,312.9,-0.002,0.004,0.004
H22,-14.8,284.5,401.0,-0.006,0.003,0.004

## CN(CN)C(=O)Cc1ccco1

atom,x (pm),y (pm),z (pm),Fx (nN),Fy (nN),Fz (nN)
C1,142.5,-241.1,-76.3,-0.002,-0.114,0.029
N2,131.4,-103.7,-30.5,0.166,-0.012,-0.838
C3,108.7,-2.8,-133.3,3.708,-0.993,-3.788
N4,-20.8,-3.5,-197.5,0.632,-0.170,-0.269
C5,107.7,-84.9,102.4,0.071,0.133,0.219
O6,104.8,-177.9,181.5,-0.017,0.058,-0.113
C7,84.2,57.4,151.5,0.003,0.014,-0.041
C8,-51.6,105.8,113.7,-0.013,0.000,-0.009
C9,-176.3,55.2,131.5,-0.016,0.005,-0.010
C10,-266.3,145.7,66.3,0.068,0.009,0.005
C11,-189.3,244.0,13.9,-0.038,-0.002,-0.025
O12,-57.9,221.4,41.5,0.017,0.012,0.001
H13,195.5,-299.5,-1.8,-0.030,0.022,0.007
H14,197.5,-242.2,-170.2,-0.011,0.055,0.019
H15,44.6,-286.8,-91.7,0.008,0.001,0.006
H16,206.9,-23.0,-233.2,-4.874,1.062,4.963
H17,124.9,95.6,-90.5,0.279,-0.070,-0.293
H18,-38.7,-91.9,-243.0,-0.003,-0.020,-0.025
H19,-94.8,12.2,-130.0,0.069,0.063,0.110
H20,94.9,53.0,259.5,0.009,0.001,0.015
H21,158.5,126.8,112.4,-0.001,-0.023,0.013
H22,-200.2,-35.4,184.3,-0.002,-0.015,0.008
H23,-373.3,138.3,59.7,-0.033,0.004,0.000
H24,-210.7,332.6,-43.0,0.011,-0.021,0.018

## C=C[C@@H](CN)N/C=C/P(C)C

atom,x (pm),y (pm),z (pm),Fx (nN),Fy (nN),Fz (nN)
C1,219.8,-4.8,-142.0,-0.018,0.012,0.019
C2,98.3,-45.0,-178.4,-0.036,-0.067,-0.011
C3,-25.4,40.4,-168.7,0.104,0.192,0.134
C4,-76.8,80.1,-306.9,-0.048,0.008,-0.001
N5,-123.4,-38.2,-379.3,-0.010,-0.008,0.033
N6,-133.4,-25.8,-99.0,7.105,7.559,7.273
C7,-128.5,-54.4,34.7,0.146,0.157,0.154
C8,-38.7,-9.5,124.9,-0.115,-0.071,-0.048
P9,-57.4,-53.3,298.0,0.006,0.002,0.001
C10,113.1,-111.3,335.9,0.026,-0.009,0.051
C11,-45.2,112.9,376.2,0.033,0.011,-0.008
H12,235.8,94.0,-100.5,0.010,0.010,-0.007
H13,305.9,-69.2,-151.4,0.024,-0.006,-0.007
H14,83.7,-145.5,-216.9,0.007,0.028,0.010
H15,-0.1,132.2,-114.7,0.006,-0.030,-0.040
H16,1.9,135.2,-359.0,0.028,0.022,0.000
H17,-161.9,146.7,-293.4,0.008,0.000,0.000
H18,-45.2,-89.5,-417.7,0.021,-0.017,-0.011
H19,-181.5,-11.2,-457.4,0.000,0.003,-0.004
H20,-181.7,-79.1,-150.8,-7.245,-7.792,-7.479
H21,-209.7,-117.7,68.5,-0.013,-0.012,-0.009
H22,44.9,52.1,93.5,0.013,0.020,-0.007
H23,124.1,-124.5,443.7,-0.007,0.002,-0.039
H24,130.2,-207.4,287.7,-0.001,0.001,-0.005
H25,188.5,-40.4,301.3,-0.009,0.002,-0.004
H26,-135.3,170.0,354.2,-0.001,0.004,-0.001
H27,-37.1,102.0,484.4,-0.002,-0.003,-0.002
H28,41.7,168.3,339.8,-0.032,-0.016,0.008